Distorted molecules: calculated positions (Å), relaxed positions (Å), forces (eV/Å, ±0.009) and work on the way back, half of force times distance (eV); atoms in the order of the SMILES, hydrogens last

**N#C[C@H](Cc1ccc(N)cc1)B(O)O**

atom  x (Å)   y (Å)   z (Å)   x0 (Å)  y0 (Å)  z0 (Å)  Fx (eV/Å)  Fy (eV/Å)  Fz (eV/Å)  work (eV)
N1    0.146   3.432   0.724   0.138   3.426   0.699   1.259      -3.752     -4.883     0.067
C2    0.436   2.713   -0.231  0.444   2.774   -0.207  -1.363     5.029      6.339      0.224
C3    0.992   1.886   -1.229  0.897   1.897   -1.281  -3.502     -0.114     -1.034     0.193
C4    -0.282  0.946   -1.741  -0.231  0.938   -1.744  5.367      -2.702     4.002      0.142
C5    -0.627  -0.044  -0.643  -0.649  -0.030  -0.672  -1.058     1.816      0.182      0.022
C6    -0.037  -1.303  -0.527  -0.066  -1.294  -0.579  2.941      5.445      -7.527     0.178
C7    -0.427  -2.098  0.343   -0.411  -2.173  0.437   -2.030     -8.189     7.546      0.646
C8    -1.382  -1.798  1.368   -1.354  -1.809  1.399   0.648      -0.724     0.338      0.018
N9    -1.746  -2.759  2.388   -1.747  -2.711  2.390   -3.152     4.197      -2.060     0.100
C10   -1.924  -0.534  1.331   -1.947  -0.548  1.309   -1.918     0.266      1.235      0.007
C11   -1.567  0.340   0.314   -1.597  0.325   0.289   0.535      0.292      -1.151     0.004
B12   2.238   1.173   -0.761  2.193   1.089   -0.816  0.741      -3.302     -3.658     0.223
O13   2.787   0.303   -1.734  2.774   0.296   -1.753  0.396      0.602      1.024      -0.014
O14   2.708   1.134   0.436   2.733   1.165   0.425   2.328      -1.161     1.155      0.005
H15   1.169   2.506   -2.065  1.183   2.528   -2.125  0.543      0.730      -1.120     0.045
H16   -1.024  1.499   -2.064  -1.086  1.530   -2.073  -3.568     2.828      -1.419     0.161
H17   0.199   0.412   -2.482  0.148   0.395   -2.609  0.502      -1.086     -2.038     0.126
H18   0.686   -1.530  -1.348  0.667   -1.595  -1.316  -0.486     -0.229     1.018      0.028
H19   -0.001  -3.150  0.436   0.048   -3.153  0.484   -0.445     1.379      -0.332     -0.021
H20   -1.080  -3.346  2.679   -1.050  -3.396  2.624   3.177      -2.514     1.024      0.082
H21   -2.148  -2.252  3.175   -2.122  -2.276  3.217   0.143      -0.445     -0.305     0.001
H22   -2.757  -0.260  2.045   -2.690  -0.253  2.040   1.192      -0.237     -0.732     0.041
H23   -1.985  1.339   0.171   -2.066  1.298   0.244   -0.190     -0.391     0.514      0.034
H24   3.577   -0.175  -1.407  3.545   -0.161  -1.407  -0.836     0.528      -0.217     0.017
H25   2.271   1.721   0.985   2.245   1.736   1.026   -1.228     1.735      2.098      0.072

Sum of the work: 2.400 eV. Energy above the relaxed shape: 2.333 eV

**C[C@H](OO)c1ccc(Cl)cc1**

atom  x (Å)   y (Å)   z (Å)   x0 (Å)  y0 (Å)  z0 (Å)  Fx (eV/Å)  Fy (eV/Å)  Fz (eV/Å)  work (eV)
C1    -1.405  -0.942  1.926   -1.497  -1.034  1.797   -7.791     -6.407     -8.019     1.170
C2    -0.804  -1.261  0.374   -0.812  -1.307  0.472   0.161      -3.824     6.000      0.381
O3    0.037   -2.401  0.833   0.145   -2.321  0.768   0.596      0.726      -2.871     0.155
O4    0.737   -2.821  -0.539  0.693   -2.769  -0.494  -0.171     0.716      1.715      0.061
C5    -0.065  -0.098  0.000   -0.148  -0.081  -0.104  -5.019     -0.532     -6.406     0.537
C6    -0.647  0.446   -1.183  -0.649  0.527   -1.250  5.064      5.474      0.487      0.200
C7    -0.070  1.651   -1.746  -0.049  1.668   -1.774  1.208      -0.655     0.568      -0.001
C8    1.170   2.154   -1.160  1.069   2.191   -1.142  -1.841     -0.185     0.486      0.094
Cl9   1.902   3.555   -1.786  1.835   3.601   -1.793  0.273      0.714      -0.678     0.010
C10   1.679   1.680   0.039   1.593   1.597   0.000   -12.097    -7.433     -6.721     0.960
C11   0.980   0.469   0.473   0.977   0.463   0.515   5.622      3.049      3.835      0.063
H12   -0.808  -0.615  2.567   -0.777  -0.674  2.530   5.251      2.836      5.058      -0.096
H13   -2.231  -0.324  1.608   -2.261  -0.270  1.663   -0.161     0.867      0.758      0.047
H14   -2.001  -1.963  2.255   -1.963  -1.941  2.175   1.877      2.453      -0.510     0.083
H15   -1.511  -1.764  -0.331  -1.524  -1.706  -0.253  0.357      1.327      0.579      0.059
H16   1.459   -2.159  -0.500  1.468   -2.198  -0.573  -0.398     -0.521     -0.061     0.011
H17   -1.391  0.194   -1.777  -1.510  0.102   -1.748  -3.825     -2.305     -1.774     0.308
H18   -0.448  2.185   -2.680  -0.434  2.139   -2.667  0.421      -1.050     1.455      0.037
H19   2.388   2.038   0.431   2.466   2.020   0.473   9.887      4.754      5.701      0.463
H20   1.324   0.007   1.382   1.379   -0.008  1.402   0.586      -0.004     0.393      0.020

Sum of the work: 4.560 eV. Energy above the relaxed shape: 4.379 eV